Reaction energies, calculated (gas phase, 298.15 K, ±0.6 kcal/mol)

reaction: type; reaction enthalpy (kcal/mol); ΔG (kcal/mol)
N#CN1CC(O)CC1=O + water, O ⇌ NC(=O)N1CC(O)CC1=O: addition of water to the C≡N bond; -38.5; -26.7
O=NOCc1cccs1 + water, O ⇌ 2-hydroxymethylthiophene, OCc1cccs1 + O=NO: hydrolysis of the nitrite; 4.7; 3.4
CSSCC#N + methane, C ⇌ acetonitrile, CC#N + dimethyl disulfide, CSSC: exchange of groups with methane; -0.1; -1.1
CC(C(=O)O)C(F)F ⇌ CCC(F)F + carbon dioxide, O=C=O: loss of carbon dioxide; -8.4; -19.1
CNCNC1CC1 + chlorine, ClCl ⇌ CNCNC1CC1Cl + hydrogen chloride, Cl: chlorination of a saturated carbon; -28.3; -28.2
CC(=N)OC[N+](=O)[O-] + hydrogen, [H][H] ⇌ CC(N)OC[N+](=O)[O-]: hydrogenation of the C=N bond; -13.6; -4.7
CC(C)CN=CCCO ⇌ CC(C)CN=CCC=O + hydrogen, [H][H]: loss of hydrogen from the alcohol; 20.9; 11.5